Bond strengths of CC(C)CCC(C)Cc1ccccc1, computed (gas phase, 298.15 K, ±2 kJ/mol):

bond	radicals formed	bond dissociation enthalpy (kJ/mol)
C-H	CC(C)CCC(C)Cc1cc[c]cc1 + [H]	472
C-H	CC(C)CCC(C)Cc1c[c]ccc1 + [H]	470
C-H	CC(C)CCC(C)Cc1[c]cccc1 + [H]	470
C-C	[CH2]C(C)CCC(C)C + [c]1ccccc1	434
C-H	[CH2]C(C)CCC(C)Cc1ccccc1 + [H]	427
C-H	[CH2]C(CCC(C)C)Cc1ccccc1 + [H]	426
C-H	CC(C)C[CH]C(C)Cc1ccccc1 + [H]	413
C-H	CC(C)[CH]CC(C)Cc1ccccc1 + [H]	412
C-H	C[C](CCC(C)C)Cc1ccccc1 + [H]	405
C-H	C[C](C)CCC(C)Cc1ccccc1 + [H]	403
C-C	[CH2]C(C)C + [CH2]C(C)Cc1ccccc1	372
C-C	CC(C)CC[CH]Cc1ccccc1 + [CH3]	371
C-C	[CH2]CC(C)C + C[CH]Cc1ccccc1	369
C-H	CC(C)CCC(C)[CH]c1ccccc1 + [H]	369
C-C	[CH3] + C[CH]CCC(C)Cc1ccccc1	368
C-C	C[CH]C + [CH2]CC(C)Cc1ccccc1	365
C-C	C[CH]CCC(C)C + [CH2]c1ccccc1	320